Isomers, computed (gas phase, 298.15 K)

**C14H23F3O2 (±1.2 kJ/mol)**

{"isomer": "C[C@H]1CC[C@](C)(OC(F)(F)F)CC[C@@H]2COCC[C@@H]21", "enthalpy_above_the_lowest_of_these_kj_per_mol": 0}
{"isomer": "C[C@H]1CC[C@](C)(OC(F)(F)F)CC[C@@H]2COCC[C@H]21", "enthalpy_above_the_lowest_of_these_kj_per_mol": 1}
{"isomer": "C[C@H]1CC[C@@](C)(OC(F)(F)F)CC[C@H]2COCC[C@H]21", "enthalpy_above_the_lowest_of_these_kj_per_mol": 10}
{"isomer": "C[C@H]1CC[C@](C)(OC(F)(F)F)CC[C@H]2COCC[C@H]21", "enthalpy_above_the_lowest_of_these_kj_per_mol": 17}

**C7H11O3P (±0.9 kJ/mol)**

{"isomer": "CP(C)CC(=O)/C=C/C(=O)O", "enthalpy_above_the_lowest_of_these_kj_per_mol": 0}
{"isomer": "CP(C)CC(=O)/C=C\\C(=O)O", "enthalpy_above_the_lowest_of_these_kj_per_mol": 11}

**C11H8F3N5O2S (±1.3 kJ/mol)**

{"isomer": "CC(=O)Nc1cc(/C=N/c2nnsn2)cc(OC(F)(F)F)c1", "enthalpy_above_the_lowest_of_these_kj_per_mol": 0}
{"isomer": "CC(=O)Nc1cc(/C=N\\c2nnsn2)cc(OC(F)(F)F)c1", "enthalpy_above_the_lowest_of_these_kj_per_mol": 21}

**C13H9NOS (±3 kJ/mol)**

{"isomer": "c1csc(-c2ccc(-c3ccncc3)o2)c1", "enthalpy_above_the_lowest_of_these_kj_per_mol": 0}
{"isomer": "N#Cc1ccc([C@H]2O[C@@H]2c2cccs2)cc1", "enthalpy_above_the_lowest_of_these_kj_per_mol": 79}

**C9H15NO2 (±0.9 kJ/mol)**

{"isomer": "C/N=C(\\CC(=O)OC)C1CCC1", "enthalpy_above_the_lowest_of_these_kj_per_mol": 0}
{"isomer": "C/N=C(/CC(=O)OC)C1CCC1", "enthalpy_above_the_lowest_of_these_kj_per_mol": 0}

**C14H17NOS2 (±1.2 kJ/mol)**

{"isomer": "C=CCS[C@H]1CC[C@H](NC(=O)c2ccccc2)S1", "enthalpy_above_the_lowest_of_these_kj_per_mol": 0}
{"isomer": "C=CCS[C@H]1CC[C@@H](NC(=O)c2ccccc2)S1", "enthalpy_above_the_lowest_of_these_kj_per_mol": 2}